Proton affinities of CCc1nn[nH]n1, calculated (isolated molecules, 298.15 K, machine-learned potential, ±0.019 eV):

| ion formed | atom | proton affinity (eV) |
| --- | --- | --- |
| CCc1n[nH]n[nH+]1 | N | 8.984 |
| CCc1nn[nH][nH+]1 | N | 8.320 |
| CCc1n[nH][nH+]n1 | N | 8.263 |